Electron affinities of radicals (calculated, isolated molecules, 298.15 K, ±1.9 kJ/mol)

{"radical": "[O]CN1CCC(F)CC1", "anion": "[O-]CN1CCC(F)CC1", "electron_affinity_kj_per_mol": 220.8}
{"radical": "[CH2]C(=O)OCOCC=C", "anion": "C=CCOCOC([CH2-])=O", "electron_affinity_kj_per_mol": 200.5}
{"radical": "OC1CC2=C1[N]N=N2", "anion": "OC1Cc2nn[n-]c21", "electron_affinity_kj_per_mol": 339.3}
{"radical": "Cc1nncn1C([NH])=O", "anion": "Cc1nncn1C([NH-])=O", "electron_affinity_kj_per_mol": 380.1}
{"radical": "O=C([CH]O)NCO", "anion": "O=C([CH-]O)NCO", "electron_affinity_kj_per_mol": 143.8}
{"radical": "[O]CC(=O)NCO", "anion": "O=C(C[O-])NCO", "electron_affinity_kj_per_mol": 283.1}
{"radical": "O=C(CO)[N]CO", "anion": "O=C(CO)[N-]CO", "electron_affinity_kj_per_mol": 329.0}
{"radical": "[O]CNC(=O)CO", "anion": "O=C(CO)NC[O-]", "electron_affinity_kj_per_mol": 295.4}